## Computed electron affinities of radicals (gas phase, 298.15 K, ±3 kJ/mol)

| radical | anion | electron affinity (kJ/mol) |
| --- | --- | --- |
| [CH2]S(=O)(=O)c1cnc(-c2ccccc2)cn1 | [CH2-]S(=O)(=O)c1cnc(-c2ccccc2)cn1 | 255 |